**Calculated isomers (gas phase, 298.15 K)**

C9H10O2S (±2 kJ/mol)

| isomer | enthalpy above the lowest of these (kJ/mol) |
| --- | --- |
| O=C(Cc1ccccc1)OCS | 0 |
| O=C(CS)COc1ccccc1 | 79 |
| C=CCC(=O)OCc1cccs1 | 81 |
| O=C(Cc1cccs1)C[C@@H]1CO1 | 167 |
| C[S@@](=O)/C=C/Oc1ccccc1 | 190 |
| C=C[C@@H](O/C=C\S)c1ccco1 | 249 |

C6H10F2N2O (±0.9 kJ/mol)

| isomer | enthalpy above the lowest of these (kJ/mol) |
| --- | --- |
| CN(C)/C=N/C(=O)CC(F)F | 0 |
| CN(C)/C=N\C(=O)CC(F)F | 22 |